# Tautomeric equilibria, computed (isolated molecules, 298.15 K, ±0.4 kcal/mol)

| tautomer A | tautomer B | ΔH (A to B) (kcal/mol) | ΔG (A to B) (kcal/mol) |
| --- | --- | --- | --- |
| NC=C(F)F | N=CC(F)F | -6.1 | -6.0 |
| OC(O)=CPC1CCC1 | O=C(O)CPC1CCC1 | -19.7 | -19.8 |
| CC(C)=C1N=CNN1 | CC(C)c1nc[nH]n1 | -32.8 | -32.4 |
| CC(C)=C1NC=NN1 | CC(C)c1nc[nH]n1 | -28.9 | -27.5 |
| CC(C)c1nnc[nH]1 | CC(C)c1nc[nH]n1 | -6.0 | -5.8 |
| CC(C)c1ncn[nH]1 | CC(C)c1nc[nH]n1 | 0.2 | 0.2 |